Conformers (calculated, gas phase, atoms numbered as in the SMILES, hydrogens last, machine-learned potential, ±0.1 kcal/mol)

NS(=O)(=O)[C@@H]1CCC[C@@H](SCc2ncncn2)[C@@H]1/C=N/O:

| conformer | shape | ΔE (kcal/mol) |
| --- | --- | --- |
| 1 | H22-N1-S2-O3 8°; N1-S2-C5-C6 -69°; C8-C9-S10-C11 -168°; C9-S10-C11-C12 -98°; S10-C11-C12-N13 102°; S2 on C5 equatorial; S10 on C9 axial; C19 on C18 axial | 0.00 |
| 2 | H22-N1-S2-O3 -16°; N1-S2-C5-C6 60°; C8-C9-S10-C11 -164°; C9-S10-C11-C12 75°; S10-C11-C12-N13 -87°; S2 on C5 equatorial; S10 on C9 axial; C19 on C18 axial | 0.73 |
| 3 | H22-N1-S2-O3 14°; N1-S2-C5-C6 173°; C8-C9-S10-C11 -61°; C9-S10-C11-C12 -66°; S10-C11-C12-N13 91°; S2 on C5 equatorial; S10 on C9 axial; C19 on C18 axial | 1.49 |
| 4 | H22-N1-S2-O3 8°; N1-S2-C5-C6 -65°; C8-C9-S10-C11 -158°; C9-S10-C11-C12 81°; S10-C11-C12-N13 -87°; S2 on C5 equatorial; S10 on C9 axial; C19 on C18 axial | 1.71 |
| 5 | H22-N1-S2-O3 9°; N1-S2-C5-C6 175°; C8-C9-S10-C11 -174°; C9-S10-C11-C12 157°; S10-C11-C12-N13 79°; S2 on C5 equatorial; S10 on C9 axial; C19 on C18 axial | 3.01 |

NS(=O)(=O)[C@@H]1CCC[C@@H](SCc2ncncn2)[C@H]1/C=N/O:

| conformer | shape | ΔE (kcal/mol) |
| --- | --- | --- |
| 1 | H22-N1-S2-O3 149°; N1-S2-C5-C6 176°; C8-C9-S10-C11 -169°; C9-S10-C11-C12 63°; S10-C11-C12-N13 -97°; S2 on C5 axial; S10 on C9 equatorial; C19 on C18 axial; hydrogen bond N1-H···N13 2.14 Å | 0.00 |
| 2 | H22-N1-S2-O3 9°; N1-S2-C5-C6 -169°; C8-C9-S10-C11 -111°; C9-S10-C11-C12 -62°; S10-C11-C12-N13 101°; S2 on C5 equatorial; S10 on C9 axial; C19 on C18 equatorial | 1.46 |
| 3 | H22-N1-S2-O3 110°; N1-S2-C5-C6 71°; C8-C9-S10-C11 -134°; C9-S10-C11-C12 -73°; S10-C11-C12-N13 95°; S2 on C5 axial; S10 on C9 equatorial; C19 on C18 axial; hydrogen bond N1-H···N13 2.19 Å | 1.53 |
| 4 | H22-N1-S2-O3 130°; N1-S2-C5-C6 -57°; C8-C9-S10-C11 177°; C9-S10-C11-C12 62°; S10-C11-C12-N13 94°; S2 on C5 axial; S10 on C9 equatorial; C19 on C18 axial | 3.00 |
| 5 | H22-N1-S2-O3 177°; N1-S2-C5-C6 -63°; C8-C9-S10-C11 -77°; C9-S10-C11-C12 -65°; S10-C11-C12-N13 -87°; S2 on C5 axial; S10 on C9 equatorial; C19 on C18 axial | 4.75 |

NS(=O)(=O)[C@@H]1CCC[C@H](SCc2ncncn2)[C@@H]1/C=N/O:

| conformer | shape | ΔE (kcal/mol) |
| --- | --- | --- |
| 1 | H22-N1-S2-O3 22°; N1-S2-C5-C6 171°; C8-C9-S10-C11 -177°; C9-S10-C11-C12 -66°; S10-C11-C12-N13 87°; S2 on C5 equatorial; S10 on C9 equatorial; C19 on C18 axial | 0.00 |
| 2 | H22-N1-S2-O3 -2°; N1-S2-C5-C6 -66°; C8-C9-S10-C11 -175°; C9-S10-C11-C12 -69°; S10-C11-C12-N13 83°; S2 on C5 equatorial; S10 on C9 equatorial; C19 on C18 axial | 1.70 |
| 3 | H22-N1-S2-O3 21°; N1-S2-C5-C6 171°; C8-C9-S10-C11 98°; C9-S10-C11-C12 -61°; S10-C11-C12-N13 -82°; S2 on C5 equatorial; S10 on C9 equatorial; C19 on C18 axial | 2.63 |
| 4 | H22-N1-S2-O3 -17°; N1-S2-C5-C6 60°; C8-C9-S10-C11 -178°; C9-S10-C11-C12 -164°; S10-C11-C12-N13 94°; S2 on C5 equatorial; S10 on C9 equatorial; C19 on C18 axial | 3.13 |
| 5 | H22-N1-S2-O3 21°; N1-S2-C5-C6 171°; C8-C9-S10-C11 -180°; C9-S10-C11-C12 -159°; S10-C11-C12-N13 97°; S2 on C5 equatorial; S10 on C9 equatorial; C19 on C18 axial | 3.25 |

NS(=O)(=O)[C@@H]1CCC[C@H](SCc2ncncn2)[C@@H]1/C=N\O:

| conformer | shape | ΔE (kcal/mol) |
| --- | --- | --- |
| 1 | H22-N1-S2-O3 157°; N1-S2-C5-C6 179°; C8-C9-S10-C11 -178°; C9-S10-C11-C12 -67°; S10-C11-C12-N13 -93°; S2 on C5 equatorial; S10 on C9 equatorial; C19 on C18 axial; hydrogen bond N1-H···O21 2.16 Å | 0.00 |
| 2 | H22-N1-S2-O3 24°; N1-S2-C5-C6 178°; C8-C9-S10-C11 102°; C9-S10-C11-C12 -66°; S10-C11-C12-N13 94°; S2 on C5 equatorial; S10 on C9 equatorial; C19 on C18 axial; hydrogen bond N1-H···O21 2.15 Å | 2.60 |
| 3 | H22-N1-S2-O3 -145°; N1-S2-C5-C6 60°; C8-C9-S10-C11 102°; C9-S10-C11-C12 -63°; S10-C11-C12-N13 96°; S2 on C5 equatorial; S10 on C9 equatorial; C19 on C18 axial | 4.01 |
| 4 | H22-N1-S2-O3 117°; N1-S2-C5-C6 58°; C8-C9-S10-C11 169°; C9-S10-C11-C12 -175°; S10-C11-C12-N13 94°; S2 on C5 equatorial; S10 on C9 equatorial; C19 on C18 axial | 4.05 |

C[C@@H](Oc1nncc(Cl)n1)N(C)[C@]1(Br)CNc2occ(N(C)C)c21:

| conformer | shape | ΔE (kcal/mol) |
| --- | --- | --- |
| 1 | C1-C2-O3-C4 -111°; C2-O3-C4-N5 37°; C1-C2-N11-C12 -44°; C2-N11-C13-Br14 -147°; C19-C20-N21-C22 136° | 0.00 |
| 2 | C1-C2-O3-C4 -84°; C2-O3-C4-N5 2°; C1-C2-N11-C12 170°; C2-N11-C13-Br14 78°; C19-C20-N21-C22 4° | 6.97 |

N#Cc1ccc(/C=C/CCCO)cc1:

| conformer | shape | ΔE (kcal/mol) |
| --- | --- | --- |
| 1 | C5-C6-C7-C8 165°; C7-C8-C9-C10 113°; C8-C9-C10-C11 -62°; C9-C10-C11-O12 -59°; C10-C11-O12-H25 180° | 0.00 |
| 2 | C5-C6-C7-C8 165°; C7-C8-C9-C10 -122°; C8-C9-C10-C11 64°; C9-C10-C11-O12 -73°; C10-C11-O12-H25 66° | 0.22 |
| 3 | C5-C6-C7-C8 -15°; C7-C8-C9-C10 110°; C8-C9-C10-C11 -65°; C9-C10-C11-O12 -58°; C10-C11-O12-H25 -67° | 0.32 |
| 4 | C5-C6-C7-C8 -15°; C7-C8-C9-C10 117°; C8-C9-C10-C11 175°; C9-C10-C11-O12 -63°; C10-C11-O12-H25 180° | 0.41 |
| 5 | C5-C6-C7-C8 -10°; C7-C8-C9-C10 -118°; C8-C9-C10-C11 179°; C9-C10-C11-O12 -62°; C10-C11-O12-H25 -67° | 0.76 |